# Bond dissociation enthalpies, computed (isolated molecules, 298.15 K, some bonds left out, machine-learned potential, ±1.9 kJ/mol)

## CC(=O)CC(C)(N)O

bond: radicals formed | bond dissociation enthalpy (kJ/mol)
C-C: [CH2]C(C)=O + C[C](N)O | 348.5
C-C: methyl radical, [CH3] + CC(N)(O)C[C]=O | 360.0
C-C: CC(=O)C[C](N)O + methyl radical, [CH3] | 363.6
C-C: acetyl radical, C[C]=O + [CH2]C(C)(N)O | 365.8
C-N: C[C](O)CC(C)=O + amino radical, [NH2] | 368.5
C-H: CC(=O)[CH]C(C)(N)O + hydrogen atom, [H] | 395.8
C-O: C[C](N)CC(C)=O + hydroxyl radical, [OH] | 402.9
C-H: [CH2]C(=O)CC(C)(N)O + hydrogen atom, [H] | 403.6
N-H: CC(=O)CC(C)([NH])O + hydrogen atom, [H] | 430.0
C-H: [CH2]C(N)(O)CC(C)=O + hydrogen atom, [H] | 433.4
O-H: CC(=O)CC(C)(N)[O] + hydrogen atom, [H] | 448.2

## OC(F)CCCl

C-Cl: [CH2]CC(O)F + chlorine atom, [Cl] | 354.4
C-C: [CH2]C(O)F + [CH2]Cl | 379.2
C-C: O[CH]F + [CH2]CCl | 385.0
C-H: OC(F)C[CH]Cl + hydrogen atom, [H] | 410.8
C-H: O[C](F)CCCl + hydrogen atom, [H] | 414.6
C-H: OC(F)[CH]CCl + hydrogen atom, [H] | 420.0
C-O: hydroxyl radical, [OH] + F[CH]CCCl | 439.0
O-H: [O]C(F)CCCl + hydrogen atom, [H] | 441.4
C-F: O[CH]CCCl + fluorine atom, [F] | 494.1

## Cc1c[nH]c(Cl)n1

C-H: [CH2]c1c[nH]c(Cl)n1 + hydrogen atom, [H] | 380.5
C-Cl: Cc1c[nH][c]n1 + chlorine atom, [Cl] | 414.1
C-C: methyl radical, [CH3] + Clc1n[c]c[nH]1 | 461.9
C-H: Cc1[c][nH]c(Cl)n1 + hydrogen atom, [H] | 503.9

## CC1CCC(C=O)CC1

C-C: CC1CC[CH]CC1 + formyl radical, [CH]=O | 346.9
C-H: CC1CC[C](C=O)CC1 + hydrogen atom, [H] | 362.6
C-H: CC1CCC([C]=O)CC1 + hydrogen atom, [H] | 372.9
C-C: methyl radical, [CH3] + O=CC1CC[CH]CC1 | 374.3
C-H: C[C]1CCC(C=O)CC1 + hydrogen atom, [H] | 407.4
C-H: CC1[CH]CC(C=O)CC1 + hydrogen atom, [H] | 415.4
C-H: CC1C[CH]C(C=O)CC1 + hydrogen atom, [H] | 415.5
C-H: [CH2]C1CCC(C=O)CC1 + hydrogen atom, [H] | 426.0

## COC(C)(O)CC(=O)O

C-O: methyl radical, [CH3] + CC([O])(O)CC(=O)O | 358.2
C-C: CO[C](C)O + [CH2]C(=O)O | 360.1
C-O: methoxy radical, C[O] + C[C](O)CC(=O)O | 373.0
C-C: CO[C](O)CC(=O)O + methyl radical, [CH3] | 376.8
C-C: [CH2]C(C)(O)OC + O=[C]O | 402.8
C-H: [CH2]OC(C)(O)CC(=O)O + hydrogen atom, [H] | 403.4
C-H: COC(C)(O)[CH]C(=O)O + hydrogen atom, [H] | 417.5
C-O: CO[C](C)CC(=O)O + hydroxyl radical, [OH] | 428.6
C-H: [CH2]C(O)(CC(=O)O)OC + hydrogen atom, [H] | 431.9
O-H: COC(C)([O])CC(=O)O + hydrogen atom, [H] | 461.7
C-O: COC(C)(O)C[C]=O + hydroxyl radical, [OH] | 463.7
O-H: COC(C)(O)CC([O])=O + hydrogen atom, [H] | 465.8

## C=CC1CCCS1

C-H: C=C[C]1CCCS1 + hydrogen atom, [H] | 330.2
C-H: C=CC1CC[CH]S1 + hydrogen atom, [H] | 382.9
C-C: vinyl radical, [CH]=C + [CH]1CCCS1 | 387.6
C-H: C=CC1C[CH]CS1 + hydrogen atom, [H] | 413.1
C-H: C=CC1[CH]CCS1 + hydrogen atom, [H] | 414.1
C-H: C=[C]C1CCCS1 + hydrogen atom, [H] | 452.0
C-H: [CH]=CC1CCCS1 + hydrogen atom, [H] | 466.6